# Conformers of CC[C@H]1CCC[C@H](C)C1 (calculated, isolated molecules, atoms numbered as in the SMILES, hydrogens last, from a machine-learned potential, ±0.004 eV)

conformer	shape	ΔE (eV)
1	C1-C2-C3-C4 174°; C2 on C3 axial; C8 on C7 equatorial	0.000
2	C1-C2-C3-C4 63°; C2 on C3 axial; C8 on C7 equatorial	0.001
3	C1-C2-C3-C4 -69°; C2 on C3 axial; C8 on C7 equatorial	0.168
4	C1-C2-C3-C4 177°	0.186
5	C1-C2-C3-C4 58°	0.195